A distorted molecule, computed positions (Å) and forces (eV/Å, ±0.009). Atoms in the order of the SMILES, hydrogens last

N[C@H](C(=O)NCc1ccncc1)C1CC1

Energy above the relaxed shape: 0.472 eV

{"atoms": ["N", "C", "C", "O", "N", "C", "C", "C", "C", "N", "C", "C", "C", "C", "C", "H", "H", "H", "H", "H", "H", "H", "H", "H", "H", "H", "H", "H", "H", "H"],
 "positions": [[-2.498, 1.599, -0.109], [-1.395, 1.387, -1.061], [-1.018, -0.068, -1.136], [-0.457, -0.522, -2.115], [-1.332, -0.767, -0.02], [-0.878, -2.144, 0.155], [0.45, -2.238, 0.879], [0.551, -2.806, 2.111], [1.803, -2.877, 2.719], [2.888, -2.341, 2.176], [2.735, -1.759, 0.986], [1.556, -1.656, 0.266], [-0.206, 2.138, -0.63], [-0.078, 3.605, -1.12], [0.883, 2.496, -1.599], [-3.422, 1.316, -0.501], [-2.576, 2.621, 0.119], [-1.641, 1.659, -2.095], [-1.783, -0.272, 0.717], [-0.834, -2.606, -0.863], [-1.678, -2.674, 0.701], [-0.299, -3.23, 2.613], [1.873, -3.32, 3.715], [3.691, -1.38, 0.557], [1.53, -1.197, -0.686], [0.136, 1.969, 0.347], [-0.82, 4.006, -1.793], [0.336, 4.35, -0.435], [0.712, 2.157, -2.655], [1.858, 2.51, -1.326]],
 "forces": [[-0.945, 1.188, -0.039], [-1.08, -0.25, -0.474], [-0.404, -0.209, 0.429], [0.223, -0.261, -0.134], [0.742, -0.887, -0.664], [-0.89, -0.396, -0.325], [-1.251, 0.852, -1.699], [0.505, -0.642, 0.822], [-0.51, 0.271, 0.435], [0.077, -0.292, 0.306], [1.577, 0.554, -0.914], [0.611, -0.847, 1.612], [0.733, 2.153, -1.059], [1.044, -0.875, 0.662], [-4.012, 0.151, -2.474], [1.183, 0.309, 0.31], [0.16, -1.413, -0.382], [0.017, 0.125, 0.126], [-0.194, 0.3, 0.348], [0.178, 0.448, 0.805], [0.474, 0.116, -0.09], [-0.256, -0.093, 0.007], [0.269, 0.073, -0.344], [-0.904, -0.144, 0.286], [-0.18, 0.352, -0.786], [0.167, -0.279, 1.293], [-0.018, -0.263, -0.146], [-0.196, -0.423, -0.175], [0.248, 0.324, 1.213], [2.631, 0.062, 1.053]]}